Conformers of C=CCC(=O)CC(=O)[SiH3] (calculated, isolated molecules, atoms numbered as in the SMILES, hydrogens last, machine-learned potential, ±0.004 eV)

conformer	shape	relative energy (eV)
1	C1-C2-C3-C4 114°; C2-C3-C4-O5 99°; C3-C4-C6-C7 157°; C4-C6-C7-O8 -131°	0.000
2	C1-C2-C3-C4 -126°; C2-C3-C4-O5 -10°; C3-C4-C6-C7 154°; C4-C6-C7-O8 -131°	0.001
3	C1-C2-C3-C4 -113°; C2-C3-C4-O5 -92°; C3-C4-C6-C7 177°; C4-C6-C7-O8 -135°	0.004
4	C1-C2-C3-C4 -128°; C2-C3-C4-O5 2°; C3-C4-C6-C7 -151°; C4-C6-C7-O8 130°	0.008